Isomers, computed (isolated molecules, 298.15 K):

C8H13FO2 (±0.5 kcal/mol)

isomer: enthalpy above the lowest of these (kcal/mol)
CC(=O)O[C@@H]1CCC[C@@H](F)C1: 0.0
C=C[C@@H](OC)OC/C=C/CF: 68.7
CC(C)(C)[C@@H]1C[C@@H](F)OC1=O: 0.1
C=CCC[C@@H](CF)OC(C)=O: 25.4
CC(C)(C)[C@@H]1C[C@H](F)C(=O)O1: 9.1
O=C(CF)[C@@H]1CCC[C@H]1CO: 25.3

C13H14ClNO3S (±0.3 kcal/mol)

CO[C@@H]1C[C@H](C#Cc2ccsc2)[C@H](Cl)[C@@H]([N+](=O)[O-])C1: 2.1
CO[C@@H]1C[C@@H](C#Cc2ccsc2)[C@@H](Cl)[C@@H]([N+](=O)[O-])C1: 0.0
CO[C@@H]1C[C@@H](C#Cc2ccsc2)[C@H](Cl)[C@H]([N+](=O)[O-])C1: 0.6

C18H29NO2 (±0.3 kcal/mol)

C(=N/[C@@]12CCC[C@H]1CCOC2)/[C@]12CCCC[C@@H]1CCOC2: 3.1
C(=N/[C@@]12CCC[C@@H]1CCOC2)/[C@@]12CCCC[C@@H]1CCOC2: 4.1
C(=N/[C@@]12CCC[C@H]1CCOC2)/[C@@]12CCCC[C@@H]1CCOC2: 0.0

C6H10F2O2S (±0.2 kcal/mol)

C[S@@](=O)C[C@@H](CC=O)C(F)F: 0.0
C[S@@](=O)C[C@H](CC=O)C(F)F: 0.3

C6H11NO5 (±0.5 kcal/mol)

CC(C)COC(=O)[C@@H](O)[N+](=O)[O-]: 70.3
CC(=O)NCOC(=O)[C@@H](O)CO: 0.0
CC(=O)N[C@@H](O)C(=O)OCCO: 0.9
COC(=O)[C@@H](O)C(=O)OCCN: 14.3
CC(C)[C@@H](O)C(=O)OC[N+](=O)[O-]: 70.4

C13H25NO (±0.2 kcal/mol)

CN(C)[C@@H]1CCC[C@@H]2OCCC[C@H]2CC1: 2.1
CN(C)[C@@H]1CCC[C@H]2OCCC[C@@H]2CC1: 0.0
CN(C)[C@@H]1CCC[C@@H]2OCCC[C@@H]2CC1: 5.8
CN(C)[C@@H]1CCC[C@H]2OCCC[C@H]2CC1: 2.4

C9H11F2N3O2 (±0.3 kcal/mol)

CC[C@@](O)(C(F)F)[C@@H](O)n1cncc1C#N: 0.6
CC[C@@](O)(C(F)F)[C@H](O)n1cncc1C#N: 0.0

C15H15N3O4 (±0.9 kcal/mol)

O=C(N[C@@H]1CC[C@H](C(=O)Oc2nnco2)C1)c1ccccc1: 1.5
COC(=O)[C@@H]1Cc2ccccc2C[C@H]1C(=O)Nc1ncon1: 0.1
O=C[C@@]1(O)C[C@@H]2OC[C@H]([C@@H](O)c3cc4ccncc4nn3)[C@H]21: 76.0
CCc1cccc(C(=O)OC)c1N(C(=O)O)c1ccnnc1: 0.0
COC(=O)c1nnccc1COc1ccccc1NC(C)=O: 16.6
COC(=O)[C@@H](O)Cc1cccc(C(=O)Cc2nccnn2)c1: 19.8